**Calculated bonds broken and formed (isolated molecules, 298.15 K, bond dissociation enthalpies in kJ/mol, machine-learned potential, ±2 kJ/mol)**

C#CCCOCC=O + ClCl → C#CCl + O=CCOCCCl: ΔH -44 kJ/mol
  broken: C-C in C#CCCOCC=O 526, Cl-Cl in ClCl 242
  formed: C-Cl in C#CCl 459, C-Cl in O=CCOCCCl 353